Bond dissociation enthalpies, calculated (isolated molecules, 298.15 K, ±0.02 eV)

CN(C)C1CC(=O)N(S)C1:

bond: radicals formed, bond dissociation enthalpy (eV)
N-S: CN(C)C1C[N]C(=O)C1 + [SH], 3.085
S-H: CN(C)C1CC(=O)N([S])C1 + [H], 3.244
C-N: C[N]C + O=C1C[CH]CN1S, 3.419
C-N: [CH3] + C[N]C1CC(=O)N(S)C1, 3.429
C-H: CN(C)[C]1CC(=O)N(S)C1 + [H], 3.959
C-H: CN(C)C1[CH]N(S)C(=O)C1 + [H], 4.116
C-H: [CH2]N(C)C1CC(=O)N(S)C1 + [H], 4.120
C-H: CN(C)C1[CH]C(=O)N(S)C1 + [H], 4.209

CN(C)C1CC(=O)N([N+](=O)[O-])C1:

N-N: CN(C)C1C[N]C(=O)C1 + O=[N+][O-], 2.017
C-N: C[N]C + O=C1C[CH]CN1[N+](=O)[O-], 3.433
C-N: [CH3] + C[N]C1CC(=O)N([N+](=O)[O-])C1, 3.449
C-H: CN(C)[C]1CC(=O)N([N+](=O)[O-])C1 + [H], 3.958
C-H: [CH2]N(C)C1CC(=O)N([N+](=O)[O-])C1 + [H], 4.075
C-H: CN(C)C1[CH]N([N+](=O)[O-])C(=O)C1 + [H], 4.154
C-H: CN(C)C1[CH]C(=O)N([N+](=O)[O-])C1 + [H], 4.185